Relaxed molecules, computed positions (pm). Atoms in no particular order

atom  x (pm)  y (pm)  z (pm)
C1    137.7   21.4    168.7
H2    65.9    33.8    250.0
H3    122.8   273.6   62.2
N4    -212.1  -258.2  -215.8
H5    168.6   -83.0   166.2
H6    -255.2  -168.2  -46.1
C7    -177.8  -177.4  -122.3
Br8   -83.9   -281.4  -354.0
C9    -57.3   -99.2   -102.0
C10   75.3    64.0    35.8
H11   -6.1    244.0   -55.1
C12   35.9    211.7   40.0
H13   -125.7  -15.8   77.7
H14   21.4    -106.3  -175.8
H15   -38.5   229.0   117.8
H16   148.5   49.3    -43.9
C17   -44.3   -20.3   5.5
H18   224.8   82.8    191.2

Bonds of each atom but hydrogen, with their lengths:
C1: H2 109.2, H5 108.9, C10 152.9, H18 108.9
N4: C7 128.2, Br8 189.9
C7: N4 128.2, H6 109.0, C9 145.1
Br8: N4 189.9
C9: C7 145.1, H14 108.1, C17 134.0
C10: C1 152.9, C12 152.9, H16 109.2, C17 149.4
C12: H3 109.0, C10 152.9, H11 108.9, H15 109.0
C17: C9 134.0, C10 149.4, H13 108.9

Double bonds: N4=C7, C9=C17

SMILES: CC(C)/C=C/C=N\Br

Atoms in the order of the SMILES: C1, C10, C12, C17, C9, C7, N4, Br8


atom  x (pm)  y (pm)  z (pm)
C1    299.0   -207.3  2.1
H2    -464.8  105.0   -38.7
H3    356.8   -297.1  -11.9
P4    -127.1  35.3    -61.3
O5    -63.1   161.1   -98.3
H6    -352.7  114.8   99.2
H7    15.9    6.6     253.7
O8    -87.5   -90.1   -148.0
H9    5.5     -86.7   -172.5
S10   175.9   -201.9  120.4
C11   24.6    32.7    148.5
C12   310.9   -88.3   -64.3
O13   -102.8  -3.3    90.8
C14   -362.3  123.9   -8.8
H15   383.3   -70.8   -142.3
C16   137.9   -38.7   82.9
H17   38.8    140.0   138.2
H18   -331.6  223.1   -41.0
H19   208.1   108.8   -57.3
O20   -282.4  24.1    -73.6
C21   218.0   8.7     -17.9

Bonds of each atom but hydrogen, with their lengths:
C1: H3 107.7, S10 170.8, C12 136.8
P4: O5 145.9, O8 157.5, O13 158.8, O20 156.2
O5: P4 145.9
O8: P4 157.5, H9 96.2
S10: C1 170.8, C16 171.7
C11: H7 108.7, O13 144.4, C16 149.1, H17 108.7
C12: C1 136.8, H15 107.9, C21 142.1
O13: P4 158.8, C11 144.4
C14: H2 108.4, H6 108.8, H18 108.7, O20 143.3
C16: S10 171.7, C11 149.1, C21 137.2
O20: P4 156.2, C14 143.3
C21: C12 142.1, C16 137.2, H19 108.0

Double bond: P4=O5
Aromatic bonds: C1:S10, C1:C12, S10:C16, C12:C21, C16:C21

SMILES: CO[P@](=O)(O)OCc1cccs1

Atoms in the order of the SMILES: C14, O20, P4, O5, O8, O13, C11, C16, C21, C12, C1, S10


atom  x (pm)  y (pm)  z (pm)
F1    -264.8  232.4   79.9
H2    -17.3   -71.8   147.2
C3    -192.1  128.8   124.4
C4    13.7    -27.5   -68.2
H5    136.8   -170.9  -162.6
C6    -64.5   -82.8   49.7
C7    -76.5   67.8    -95.8
H8    167.2   -4.8    -211.2
C9    -169.8  27.2    16.2
F10   -77.8   178.9   172.4
H11   -267.5  -10.5   -13.7
H12   266.0   41.1    16.5
F13   -258.3  75.9    228.3
H14   236.7   -126.5  62.1
H15   352.0   -89.3   -65.8
H16   -83.1   145.6   -170.4
C17   144.5   -68.4   -125.5
H18   -101.5  -184.7  38.5
C19   256.6   -60.3   -22.1

Bonds of each atom but hydrogen, with their lengths:
F1: C3 134.2
C3: F1 134.2, C9 150.1, F10 133.7, F13 134.1
C4: C6 151.9, C7 134.1, C17 148.5
C6: H2 108.9, C4 151.9, C9 155.9, H18 109.0
C7: C4 134.1, C9 151.3, H16 108.0
C9: C3 150.1, C6 155.9, C7 151.3, H11 108.9
F10: C3 133.7
F13: C3 134.1
C17: C4 148.5, H5 109.3, H8 109.1, C19 152.7
C19: H12 108.9, H14 108.9, H15 108.9, C17 152.7

Double bond: C4=C7

SMILES: CCC1=C[C@H](C(F)(F)F)C1

Atoms in the order of the SMILES: C19, C17, C4, C7, C9, C3, F1, F13, F10, C6


atom  x (pm)  y (pm)  z (pm)
O1    172.5   136.7   -137.6
H2    71.8    -168.6  -285.7
O3    52.0    -102.0  26.5
H4    -59.6   89.5    -293.7
H5    64.6    123.1   162.7
C6    -36.8   -63.8   134.2
O7    -111.7  -65.4   -124.3
H8    -44.7   -103.7  343.8
S9    172.6   47.6    -255.9
H10   -272.3  205.0   407.0
C11   110.5   -115.0  -199.3
H12   17.0    -238.4  247.1
C13   -128.3  136.1   246.0
C14   -36.9   88.7    142.5
C15   17.1    -130.3  258.4
H16   -66.1   129.9   46.0
H17   49.7    194.7   -389.2
C18   -205.0  171.9   331.9
H19   22.7    25.9    -440.0
H20   -136.8  -99.3   110.1
H21   195.8   -166.4  -155.9
C22   2.7     -92.4   -97.0
C23   30.1    93.4    -354.9
H24   119.2   -97.1   277.5

Bonds of each atom but hydrogen, with their lengths:
O1: S9 148.1
O3: C6 144.7, C22 133.3
C6: O3 144.7, C14 152.7, C15 150.8, H20 108.8
O7: C22 120.7
S9: O1 148.1, C11 183.0, C23 179.5
C11: H2 108.8, S9 183.0, H21 108.6, C22 150.3
C13: C14 146.0, C18 120.6
C14: H5 109.1, C6 152.7, C13 146.0, H16 108.9
C15: C6 150.8, H8 108.7, H12 108.7, H24 109.0
C18: H10 106.1, C13 120.6
C22: O3 133.3, O7 120.7, C11 150.3
C23: H4 108.7, S9 179.5, H17 108.7, H19 108.9

Double bonds: O1=S9, O7=C22
Triple bond: C13#C18

SMILES: C#CC[C@H](C)OC(=O)C[S@@](C)=O

Atoms in the order of the SMILES: C18, C13, C14, C6, C15, O3, C22, O7, C11, S9, C23, O1


atom  x (pm)  y (pm)  z (pm)
C1    -28.9   -69.2   88.0
H2    224.2   48.9    -287.3
C3    286.5   166.0   -124.7
H4    81.7    111.9   53.0
H5    -44.5   -199.1  -438.6
H6    41.8    35.1    328.4
H7    405.8   307.9   -145.0
H8    -446.4  54.0    255.4
C9    178.2   93.0    -198.8
C10   -339.6  50.3    271.7
C11   -256.7  -6.2    175.3
H12   55.7    -120.2  134.6
H13   -299.4  -46.3   84.2
C14   24.3    39.6    -5.0
C15   113.4   -15.3   -114.3
H16   -59.2   93.0    -51.2
C17   -118.8  -12.5   194.4
H18   190.6   -79.9   -72.7
H19   37.9    -351.4  -400.2
O20   208.8   -205.7  -275.6
H21   -83.4   -143.3  29.4
C22   -65.2   39.2    312.4
H23   -104.5  134.8   500.3
H24   -96.1   -291.5  -298.3
C25   -9.8    -263.5  -358.1
C26   89.6    -188.1  -274.9
C27   -285.1  101.2   389.1
C28   -147.6  95.6    409.2
H29   104.1   165.2   -233.1
O30   336.2   267.6   -198.2
H31   -349.3  144.6   464.4
O32   327.3   139.7   -14.7
O33   28.1    -95.2   -199.2

Bonds of each atom but hydrogen, with their lengths:
C1: H12 109.2, C14 152.7, C17 150.4, H21 109.1
C3: C9 150.2, O30 134.9, O32 120.2
C9: H2 109.1, C3 150.2, C15 151.9, H29 109.0
C10: H8 108.1, C11 139.1, C27 139.1
C11: C10 139.1, H13 108.3, C17 139.4
C14: C1 152.7, H4 109.0, C15 151.3, H16 109.4
C15: C9 151.9, C14 151.3, H18 108.9, O33 144.5
C17: C1 150.4, C11 139.4, C22 139.5
O20: C26 120.5
C22: H6 108.3, C17 139.5, C28 139.1
C25: H5 108.8, H19 108.5, H24 108.7, C26 150.0
C26: O20 120.5, C25 150.0, O33 134.7
C27: C10 139.1, C28 139.1, H31 108.1
C28: C22 139.1, H23 108.1, C27 139.1
O30: C3 134.9, H7 96.4
O32: C3 120.2
O33: C15 144.5, C26 134.7

Double bonds: C3=O32, O20=C26
Aromatic bonds: C10:C11, C10:C27, C11:C17, C17:C22, C22:C28, C27:C28

SMILES: CC(=O)O[C@H](CCc1ccccc1)CC(=O)O

Atoms in the order of the SMILES: C25, C26, O20, O33, C15, C14, C1, C17, C11, C10, C27, C28, C22, C9, C3, O32, O30


atom  x (pm)  y (pm)  z (pm)
C1    38.1    169.3   -60.5
C2    -20.5   -123.0  25.1
H3    -24.5   -163.8  242.7
C4    112.4   -52.5   30.4
H5    -35.5   155.6   -253.2
C6    128.7   49.7    -81.7
H7    122.3   -0.6    125.8
N8    -33.7   209.3   -168.7
H9    -97.2   286.2   -157.9
H10   230.8   88.2    -82.8
H11   -126.9  37.5    134.4
H12   -38.2   -180.8  -64.8
H13   -133.1  -272.7  145.3
C14   -79.7   -179.1  151.1
O15   32.2    228.0   45.9
H16   -236.8  -70.7   37.1
H17   110.2   3.3     -178.8
C18   -141.6  -58.1   86.4
H19   193.3   -125.6  24.3

Bonds of each atom but hydrogen, with their lengths:
C1: C6 151.5, N8 135.9, O15 121.7
C2: C4 150.5, H12 108.3, C14 150.1, C18 150.4
C4: C2 150.5, C6 152.6, H7 109.1, H19 109.2
C6: C1 151.5, C4 152.6, H10 109.1, H17 109.2
N8: C1 135.9, H5 100.1, H9 100.3
C14: C2 150.1, H3 108.0, H13 107.9, C18 150.5
O15: C1 121.7
C18: C2 150.4, H11 108.0, C14 150.5, H16 107.9

Double bond: C1=O15

SMILES: NC(=O)CCC1CC1

Atoms in the order of the SMILES: N8, C1, O15, C6, C4, C2, C14, C18